## Calculated bonds broken and formed (gas phase, 298.15 K, bond dissociation enthalpies in kJ/mol, ±2 kJ/mol)

[N-]=[N+]=CCc1ccc(F)cc1 + BrBr -> [N-]=[N+]=CCBr + Fc1ccc(Br)cc1; broken C-C in [N-]=[N+]=CCc1ccc(F)cc1 354.3, Br-Br in BrBr 192.5; formed C-Br in [N-]=[N+]=CCBr 223.8, C-Br in Fc1ccc(Br)cc1 343.9; ΔH 546.8 - 567.7 = -20.9 kJ/mol